## Conformers, computed (gas phase, atoms numbered as in the SMILES, hydrogens last, machine-learned potential, ±0.1 kcal/mol)

### C#CC(C)(C)CC=C

| conformer | shape | ΔE (kcal/mol) |
| --- | --- | --- |
| 1 | C2-C3-C6-C7 60°; C3-C6-C7-C8 121° | 0.00 |
| 2 | C2-C3-C6-C7 179°; C3-C6-C7-C8 115° | 0.77 |
| 3 | C2-C3-C6-C7 -63°; C3-C6-C7-C8 113° | 0.93 |
| 4 | C2-C3-C6-C7 62°; C3-C6-C7-C8 -13° | 2.84 |
| 5 | C2-C3-C6-C7 -180°; C3-C6-C7-C8 0° | 4.56 |

### C=COCC(=C)c1ccc(Cl)cc1

| conformer | shape | ΔE (kcal/mol) |
| --- | --- | --- |
| 1 | C1-C2-O3-C4 1°; C2-O3-C4-C5 176°; O3-C4-C5-C6 127°; C4-C5-C7-C8 156° | 0.00 |
| 2 | C1-C2-O3-C4 -1°; C2-O3-C4-C5 -180°; O3-C4-C5-C6 102°; C4-C5-C7-C8 27° | 0.07 |
| 3 | C1-C2-O3-C4 1°; C2-O3-C4-C5 -180°; O3-C4-C5-C6 4°; C4-C5-C7-C8 43° | 0.29 |
| 4 | C1-C2-O3-C4 -1°; C2-O3-C4-C5 -72°; O3-C4-C5-C6 142°; C4-C5-C7-C8 149° | 0.42 |
| 5 | C1-C2-O3-C4 -6°; C2-O3-C4-C5 81°; O3-C4-C5-C6 10°; C4-C5-C7-C8 -32° | 0.76 |

### NS(=O)(=O)c1cccc(/N=N/[C@@H]2CC[C@@H]3CNC[C@@H]3C2)c1

| conformer | shape | ΔE (kcal/mol) |
| --- | --- | --- |
| 1 | H22-N1-S2-O3 4°; N1-S2-C5-C6 95°; C8-C9-N10-N11 9°; N10-N11-C12-C13 -117°; N11 on C12 equatorial; C16 on C15 axial; C18 on C19 equatorial | 0.00 |
| 2 | H22-N1-S2-O3 11°; N1-S2-C5-C6 105°; C8-C9-N10-N11 4°; N10-N11-C12-C13 -121°; N11 on C12 equatorial; C16 on C15 axial; C18 on C19 equatorial | 0.01 |
| 3 | H22-N1-S2-O3 0°; N1-S2-C5-C6 90°; C8-C9-N10-N11 168°; N10-N11-C12-C13 111°; N11 on C12 equatorial; C16 on C15 axial; C18 on C19 equatorial | 1.47 |
| 4 | H22-N1-S2-O3 126°; N1-S2-C5-C6 88°; C8-C9-N10-N11 178°; N10-N11-C12-C13 -125° | 2.26 |
| 5 | H22-N1-S2-O3 -3°; N1-S2-C5-C6 -93°; C8-C9-N10-N11 -3°; N10-N11-C12-C13 -133° | 2.27 |

### C=CN(C)CC1CC1

| conformer | shape | ΔE (kcal/mol) |
| --- | --- | --- |
| 1 | C1-C2-N3-C4 -7°; C2-N3-C5-C6 77°; N3-C5-C6-C7 158° | 0.00 |
| 2 | C1-C2-N3-C4 -7°; C2-N3-C5-C6 79°; N3-C5-C6-C7 -153° | 0.28 |
| 3 | C1-C2-N3-C4 153°; C2-N3-C5-C6 76°; N3-C5-C6-C7 90° | 0.86 |

### NC(=O)c1ccc(C(=O)O)nc1

| conformer | shape | ΔE (kcal/mol) |
| --- | --- | --- |
| 1 | H13-N1-C2-O3 -8°; N1-C2-C4-C5 -160°; C6-C7-C8-O9 1°; C7-C8-O10-H17 0°; hydrogen bond O10-H···N11 1.99 Å | 0.00 |
| 2 | H13-N1-C2-O3 -162°; N1-C2-C4-C5 -161°; C6-C7-C8-O9 0°; C7-C8-O10-H17 180° | 3.22 |
| 3 | H13-N1-C2-O3 160°; N1-C2-C4-C5 -22°; C6-C7-C8-O9 1°; C7-C8-O10-H17 -180° | 3.90 |
| 4 | H13-N1-C2-O3 -9°; N1-C2-C4-C5 22°; C6-C7-C8-O9 179°; C7-C8-O10-H17 -180° | 5.36 |

### C#C[C@@H]1CC[C@@H](CS[C@H]2C[C@H](F)[C@@H]([N+](=O)[O-])N2)[C@H](N)C1

| conformer | shape | ΔE (kcal/mol) |
| --- | --- | --- |
| 1 | C5-C6-C7-S8 65°; C6-C7-S8-C9 126°; C7-S8-C9-C10 177°; C11-C13-N14-O15 136°; C6-C18-N19-H37 179°; C2 on C3 equatorial; C7 on C6 equatorial; N19 on C18 equatorial; hydrogen bond N17-H···N19 2.03 Å | 0.00 |
| 2 | C5-C6-C7-S8 62°; C6-C7-S8-C9 89°; C7-S8-C9-C10 122°; C11-C13-N14-O15 109°; C6-C18-N19-H37 174°; C2 on C3 equatorial; C7 on C6 equatorial; N19 on C18 equatorial | 4.39 |
| 3 | C5-C6-C7-S8 -68°; C6-C7-S8-C9 -75°; C7-S8-C9-C10 112°; C11-C13-N14-O15 -74°; C6-C18-N19-H37 173°; C2 on C3 equatorial; C7 on C6 equatorial; N19 on C18 equatorial | 5.29 |
| 4 | C5-C6-C7-S8 65°; C6-C7-S8-C9 -99°; C7-S8-C9-C10 159°; C11-C13-N14-O15 118°; C6-C18-N19-H37 171°; C2 on C3 equatorial; C7 on C6 equatorial; N19 on C18 equatorial | 5.76 |
| 5 | C5-C6-C7-S8 -60°; C6-C7-S8-C9 -162°; C7-S8-C9-C10 166°; C11-C13-N14-O15 120°; C6-C18-N19-H37 -58°; C2 on C3 equatorial; C7 on C6 equatorial; N19 on C18 equatorial | 6.73 |